**Bond strengths of CC(=O)Oc1c[nH]c(S)n1 (calculated, gas phase, 298.15 K, machine-learned potential, ±0.5 kcal/mol)**

bond,radicals formed,bond dissociation enthalpy (kcal/mol)
C-O,acetyl radical (C[C]=O) + [O]c1c[nH]c(S)n1,69.1
S-H,CC(=O)Oc1c[nH]c([S])n1 + hydrogen atom ([H]),74.5
N-H,CC(=O)OC1=C[N]C(S)=N1 + hydrogen atom ([H]),84.2
C-S,CC(=O)Oc1c[nH][c]n1 + sulfanyl radical ([SH]),92.0
C-C,methyl radical ([CH3]) + O=[C]Oc1c[nH]c(S)n1,95.5
C-H,[CH2]C(=O)Oc1c[nH]c(S)n1 + hydrogen atom ([H]),98.0
C-O,CC([O])=O + Sc1n[c]c[nH]1,105.7
C-H,CC(=O)Oc1[c][nH]c(S)n1 + hydrogen atom ([H]),121.3